Computed bond strengths (gas phase, 298.15 K, ±2 kJ/mol):

**CC(C)(C)c1cccc(C=CCCN)c1**

| bond | radicals formed | bond dissociation enthalpy (kJ/mol) |
| --- | --- | --- |
| C-C | [CH2]C=Cc1cccc(C(C)(C)C)c1 + [CH2]N | 267.1 |
| C-C | [CH3] (methyl radical) + C[C](C)c1cccc(C=CCCN)c1 | 318.5 |
| C-H | CC(C)(C)c1cccc(C=C[CH]CN)c1 + [H] (hydrogen atom) | 345.3 |
| C-N | [CH2]CC=Cc1cccc(C(C)(C)C)c1 + [NH2] (amino radical) | 362.0 |
| C-H | CC(C)(C)c1cccc(C=CC[CH]N)c1 + [H] (hydrogen atom) | 383.8 |
| C-C | C[C](C)C (tert-butyl radical) + NCCC=Cc1c[c]ccc1 | 411.0 |
| N-H | CC(C)(C)c1cccc(C=CCC[NH])c1 + [H] (hydrogen atom) | 419.3 |
| C-H | [CH2]C(C)(C)c1cccc(C=CCCN)c1 + [H] (hydrogen atom) | 427.0 |
| C-C | [CH]=Cc1cccc(C(C)(C)C)c1 + [CH2]CN | 430.2 |
| C-H | CC(C)(C)c1cccc([C]=CCCN)c1 + [H] (hydrogen atom) | 435.5 |
| C-H | CC(C)(C)c1cccc(C=[C]CCN)c1 + [H] (hydrogen atom) | 451.0 |
| C-H | CC(C)(C)c1[c]c(C=CCCN)ccc1 + [H] (hydrogen atom) | 463.0 |
| C-H | CC(C)(C)c1[c]ccc(C=CCCN)c1 + [H] (hydrogen atom) | 467.1 |
| C-H | CC(C)(C)c1c[c]cc(C=CCCN)c1 + [H] (hydrogen atom) | 469.3 |
| C-H | CC(C)(C)c1cc[c]c(C=CCCN)c1 + [H] (hydrogen atom) | 469.7 |
| C-C | CC(C)(C)c1c[c]ccc1 + [CH]=CCCN | 487.9 |

**CC(C)(C)c1cccc(C=CCO)c1**

| bond | radicals formed | bond dissociation enthalpy (kJ/mol) |
| --- | --- | --- |
| C-O | [CH2]C=Cc1cccc(C(C)(C)C)c1 + [OH] (hydroxyl radical) | 313.5 |
| C-C | [CH3] (methyl radical) + C[C](C)c1cccc(C=CCO)c1 | 319.0 |
| C-H | CC(C)(C)c1cccc(C=C[CH]O)c1 + [H] (hydrogen atom) | 319.9 |
| C-C | C[C](C)C (tert-butyl radical) + OCC=Cc1c[c]ccc1 | 411.8 |
| C-C | [CH]=Cc1cccc(C(C)(C)C)c1 + [CH2]O | 413.5 |
| C-H | [CH2]C(C)(C)c1cccc(C=CCO)c1 + [H] (hydrogen atom) | 427.1 |
| C-H | CC(C)(C)c1cccc([C]=CCO)c1 + [H] (hydrogen atom) | 435.5 |
| O-H | CC(C)(C)c1cccc(C=CC[O])c1 + [H] (hydrogen atom) | 442.2 |
| C-H | CC(C)(C)c1cccc(C=[C]CO)c1 + [H] (hydrogen atom) | 457.7 |
| C-H | CC(C)(C)c1[c]c(C=CCO)ccc1 + [H] (hydrogen atom) | 463.2 |
| C-H | CC(C)(C)c1[c]ccc(C=CCO)c1 + [H] (hydrogen atom) | 467.1 |
| C-H | CC(C)(C)c1c[c]cc(C=CCO)c1 + [H] (hydrogen atom) | 470.1 |
| C-H | CC(C)(C)c1cc[c]c(C=CCO)c1 + [H] (hydrogen atom) | 470.8 |
| C-C | CC(C)(C)c1c[c]ccc1 + [CH]=CCO | 488.3 |

**CC(C)(C)c1cccc(C=CCS)c1**

| bond | radicals formed | bond dissociation enthalpy (kJ/mol) |
| --- | --- | --- |
| C-S | [CH2]C=Cc1cccc(C(C)(C)C)c1 + [SH] (sulfanyl radical) | 235.0 |
| C-C | [CH3] (methyl radical) + C[C](C)c1cccc(C=CCS)c1 | 317.7 |
| C-H | CC(C)(C)c1cccc(C=C[CH]S)c1 + [H] (hydrogen atom) | 329.9 |
| S-H | CC(C)(C)c1cccc(C=CC[S])c1 + [H] (hydrogen atom) | 366.8 |
| C-C | [CH]=Cc1cccc(C(C)(C)C)c1 + [CH2]S | 403.1 |
| C-C | C[C](C)C (tert-butyl radical) + SCC=Cc1c[c]ccc1 | 411.6 |
| C-H | [CH2]C(C)(C)c1cccc(C=CCS)c1 + [H] (hydrogen atom) | 426.9 |
| C-H | CC(C)(C)c1cccc([C]=CCS)c1 + [H] (hydrogen atom) | 436.1 |
| C-H | CC(C)(C)c1cccc(C=[C]CS)c1 + [H] (hydrogen atom) | 458.6 |
| C-H | CC(C)(C)c1[c]c(C=CCS)ccc1 + [H] (hydrogen atom) | 462.8 |
| C-H | CC(C)(C)c1[c]ccc(C=CCS)c1 + [H] (hydrogen atom) | 467.1 |
| C-H | CC(C)(C)c1c[c]cc(C=CCS)c1 + [H] (hydrogen atom) | 469.9 |
| C-H | CC(C)(C)c1cc[c]c(C=CCS)c1 + [H] (hydrogen atom) | 470.5 |
| C-C | CC(C)(C)c1c[c]ccc1 + [CH]=CCS | 489.4 |

**CC(C)CC=Cc1cccc(-c2ccccc2)c1**

| bond | radicals formed | bond dissociation enthalpy (kJ/mol) |
| --- | --- | --- |
| C-C | C[CH]C (isopropyl radical) + [CH2]C=Cc1cccc(-c2ccccc2)c1 | 289.4 |
| C-H | CC(C)[CH]C=Cc1cccc(-c2ccccc2)c1 + [H] (hydrogen atom) | 339.3 |
| C-C | [CH3] (methyl radical) + C[CH]CC=Cc1cccc(-c2ccccc2)c1 | 372.0 |
| C-H | C[C](C)CC=Cc1cccc(-c2ccccc2)c1 + [H] (hydrogen atom) | 407.0 |
| C-H | [CH2]C(C)CC=Cc1cccc(-c2ccccc2)c1 + [H] (hydrogen atom) | 425.8 |
| C-C | [CH2]C(C)C + [CH]=Cc1cccc(-c2ccccc2)c1 | 428.7 |
| C-H | CC(C)CC=[C]c1cccc(-c2ccccc2)c1 + [H] (hydrogen atom) | 434.7 |
| C-H | CC(C)C[C]=Cc1cccc(-c2ccccc2)c1 + [H] (hydrogen atom) | 450.4 |
| C-H | CC(C)CC=Cc1[c]c(-c2ccccc2)ccc1 + [H] (hydrogen atom) | 467.8 |
| C-H | CC(C)CC=Cc1[c]ccc(-c2ccccc2)c1 + [H] (hydrogen atom) | 469.8 |
| C-H | CC(C)CC=Cc1c[c]cc(-c2ccccc2)c1 + [H] (hydrogen atom) | 470.5 |
| C-H | CC(C)CC=Cc1cccc(-c2[c]cccc2)c1 + [H] (hydrogen atom) | 470.6 |
| C-H | CC(C)CC=Cc1cccc(-c2c[c]ccc2)c1 + [H] (hydrogen atom) | 470.8 |
| C-H | CC(C)CC=Cc1cc[c]c(-c2ccccc2)c1 + [H] (hydrogen atom) | 472.3 |
| C-H | CC(C)CC=Cc1cccc(-c2cc[c]cc2)c1 + [H] (hydrogen atom) | 472.4 |
| C-C | [CH]=CCC(C)C + [c]1cccc(-c2ccccc2)c1 | 488.9 |
| C-C | CC(C)CC=Cc1c[c]ccc1 + [c]1ccccc1 (phenyl radical) | 493.1 |